Computed bond dissociation enthalpies (isolated molecules, 298.15 K, ±0.6 kcal/mol)

CC(=O)OC(COc1ccccc1)C(C)=O

bond: radicals formed | bond dissociation enthalpy (kcal/mol)
C-C: [CH3] + CC(=O)C(COc1ccccc1)O[C]=O | 95.6
C-O: C[C]=O + CC(=O)C([O])COc1ccccc1 | 99.4
C-O: CC([O])=O + CC(=O)[CH]COc1ccccc1 | 81.1
C-C: CC(=O)[CH]OC(C)=O + [CH2]Oc1ccccc1 | 78.2
C-O: [CH2]C(OC(C)=O)C(C)=O + [O]c1ccccc1 | 66.7
C-O: CC(=O)OC(C[O])C(C)=O + [c]1ccccc1 | 102.3
C-C: CC(=O)O[CH]COc1ccccc1 + C[C]=O | 81.8
C-C: CC(=O)OC([C]=O)COc1ccccc1 + [CH3] | 86.7
C-H: [CH2]C(=O)OC(COc1ccccc1)C(C)=O + [H] | 98.5
C-H: CC(=O)O[C](COc1ccccc1)C(C)=O + [H] | 90.8
C-H: CC(=O)OC([CH]Oc1ccccc1)C(C)=O + [H] | 97.4
C-H: CC(=O)OC(COc1[c]cccc1)C(C)=O + [H] | 112.6
C-H: CC(=O)OC(COc1c[c]ccc1)C(C)=O + [H] | 112.6
C-H: CC(=O)OC(COc1cc[c]cc1)C(C)=O + [H] | 113.8
C-H: [CH2]C(=O)C(COc1ccccc1)OC(C)=O + [H] | 96.3

CC(=O)OC(COc1ccccc1)C(C)C

C-C: [CH3] + CC(C)C(COc1ccccc1)O[C]=O | 94.2
C-O: C[C]=O + CC(C)C([O])COc1ccccc1 | 100.6
C-O: CC([O])=O + CC(C)[CH]COc1ccccc1 | 90.3
C-C: CC(=O)O[CH]C(C)C + [CH2]Oc1ccccc1 | 86.9
C-O: [CH2]C(OC(C)=O)C(C)C + [O]c1ccccc1 | 67.3
C-O: CC(=O)OC(C[O])C(C)C + [c]1ccccc1 | 102.0
C-C: CC(=O)O[CH]COc1ccccc1 + C[CH]C | 88.4
C-C: C[CH]C(COc1ccccc1)OC(C)=O + [CH3] | 88.9
C-H: [CH2]C(=O)OC(COc1ccccc1)C(C)C + [H] | 98.5
C-H: CC(=O)O[C](COc1ccccc1)C(C)C + [H] | 98.9
C-H: CC(=O)OC([CH]Oc1ccccc1)C(C)C + [H] | 95.7
C-H: CC(=O)OC(COc1[c]cccc1)C(C)C + [H] | 113.2
C-H: CC(=O)OC(COc1c[c]ccc1)C(C)C + [H] | 112.3
C-H: CC(=O)OC(COc1cc[c]cc1)C(C)C + [H] | 113.6
C-H: C[C](C)C(COc1ccccc1)OC(C)=O + [H] | 97.5
C-H: [CH2]C(C)C(COc1ccccc1)OC(C)=O + [H] | 101.9

CC(=O)OC(CS(C)=O)C(F)(F)F

C-C: [CH3] + CS(=O)CC(O[C]=O)C(F)(F)F | 96.9
C-O: C[C]=O + CS(=O)CC([O])C(F)(F)F | 99.5
C-O: CC([O])=O + CS(=O)C[CH]C(F)(F)F | 86.5
C-C: CC(=O)O[CH]C(F)(F)F + [CH2]S(C)=O | 89.5
C-S: [CH2]C(OC(C)=O)C(F)(F)F + C[S]=O | 54.1
C-S: CC(=O)OC(C[S]=O)C(F)(F)F + [CH3] | 55.1
C-C: CC(=O)O[CH]CS(C)=O + F[C](F)F | 93.6
C-F: CC(=O)OC(CS(C)=O)[C](F)F + [F] | 127.4
C-H: [CH2]C(=O)OC(CS(C)=O)C(F)(F)F + [H] | 99.5
C-H: CC(=O)O[C](CS(C)=O)C(F)(F)F + [H] | 97.9
C-H: CC(=O)OC([CH]S(C)=O)C(F)(F)F + [H] | 100.8
C-H: [CH2]S(=O)CC(OC(C)=O)C(F)(F)F + [H] | 101.8

CC(=O)OC(C[SiH3])C(C)C

C-C: [CH3] + CC(C)C(C[SiH3])O[C]=O | 93.5
C-O: C[C]=O + CC(C)C([O])C[SiH3] | 100.7
C-O: CC([O])=O + CC(C)[CH]C[SiH3] | 88.8
C-C: CC(=O)O[CH]C(C)C + [CH2][SiH3] | 86.5
C-Si: [CH2]C(OC(C)=O)C(C)C + [SiH3] | 86.8
C-C: CC(=O)O[CH]C[SiH3] + C[CH]C | 86.2
C-C: C[CH]C(C[SiH3])OC(C)=O + [CH3] | 88.6
C-H: [CH2]C(=O)OC(C[SiH3])C(C)C + [H] | 98.5
C-H: CC(=O)O[C](C[SiH3])C(C)C + [H] | 97.9
C-H: CC(=O)OC([CH][SiH3])C(C)C + [H] | 97.5
Si-H: CC(=O)OC(C[SiH2])C(C)C + [H] | 92.6
C-H: C[C](C)C(C[SiH3])OC(C)=O + [H] | 97.0
C-H: [CH2]C(C)C(C[SiH3])OC(C)=O + [H] | 101.7